Distorted molecules: computed positions (Å) and forces (eV/Å, ±0.009); atoms in the order of the SMILES, hydrogens last

CC(=O)N[C@@H]1OCOO1

Energy above the relaxed shape: 1.297 eV

Positions:
C1 -2.810 0.074 -0.647
C2 -1.655 -0.286 0.278
O3 -1.897 -1.066 1.216
N4 -0.386 0.145 -0.025
C5 0.752 -0.289 0.745
O6 1.574 0.800 0.769
C7 2.712 0.442 0.108
O8 2.411 -0.396 -0.843
O9 1.527 -1.360 0.004
H10 -3.633 0.252 -0.054
H11 -3.009 -0.667 -1.349
H12 -2.522 1.003 -1.223
H13 -0.279 0.704 -1.003
H14 0.409 -0.710 1.604
H15 3.126 1.293 -0.435
H16 3.501 0.048 0.692

Forces:
C1 3.286 2.713 -0.537
C2 -0.825 -2.302 0.648
O3 0.820 1.370 -0.892
N4 -1.018 1.231 -2.707
C5 -0.020 0.227 -5.266
O6 0.164 0.686 1.641
C7 2.493 2.647 0.177
O8 -2.421 -3.622 -2.026
O9 0.084 2.047 0.363
H10 -1.785 0.405 1.143
H11 -0.178 -1.536 -1.008
H12 -0.608 -0.814 0.532
H13 0.104 -1.912 3.520
H14 -0.568 -1.120 2.679
H15 -0.089 0.438 0.194
H16 0.559 -0.457 1.536

COC[C@@H](F)[Si](C)(C)C

Energy above the relaxed shape: 0.238 eV

Positions:
C1 -3.227 0.468 0.117
O2 -1.842 0.514 -0.136
C3 -1.437 -0.531 -0.991
C4 0.027 -0.397 -1.308
F5 0.200 0.612 -2.278
Si6 1.169 -0.003 0.169
C7 2.886 -0.420 -0.314
C8 1.006 1.784 0.651
C9 0.695 -1.150 1.565
H10 -3.463 1.289 0.787
H11 -3.511 -0.478 0.589
H12 -3.799 0.581 -0.809
H13 -1.605 -1.502 -0.507
H14 -2.019 -0.507 -1.921
H15 0.346 -1.331 -1.782
H16 3.036 -1.408 -0.676
H17 3.633 -0.132 0.385
H18 3.163 0.248 -1.272
H19 0.021 1.983 1.067
H20 1.764 2.055 1.388
H21 1.139 2.424 -0.221
H22 0.749 -2.196 1.261
H23 -0.321 -0.943 1.902
H24 1.365 -1.020 2.416

Forces:
C1 0.027 -0.018 -0.010
O2 -0.015 0.003 -0.005
C3 0.008 -0.001 0.014
C4 0.084 -0.004 -0.028
F5 -0.009 0.004 -0.013
Si6 -0.527 -0.137 0.460
C7 0.568 2.337 -3.165
C8 0.080 0.004 -0.056
C9 -0.201 0.060 0.031
H10 -0.005 0.007 0.007
H11 -0.003 0.003 0.009
H12 -0.004 0.004 -0.003
H13 0.002 0.006 0.000
H14 0.008 0.002 0.006
H15 -0.007 0.005 -0.008
H16 0.100 -0.989 0.033
H17 0.571 -0.019 0.840
H18 -0.661 -1.236 1.861
H19 -0.006 -0.022 -0.007
H20 -0.004 0.000 0.006
H21 0.000 0.014 0.001
H22 0.008 0.002 -0.010
H23 -0.029 -0.038 0.050
H24 0.015 0.011 -0.010

C#CC[C@@H]1C(=O)N[C@H]1C#CC

Energy above the relaxed shape: 2.053 eV

Positions:
C1 -1.792 3.122 -0.854
C2 -2.048 1.946 -1.202
C3 -2.022 0.432 -1.253
C4 -1.244 -0.183 -0.072
C5 -1.573 0.202 1.356
O6 -2.640 0.298 2.066
N7 -0.319 0.673 1.549
C8 0.174 0.374 0.276
C9 1.304 -0.603 0.157
C10 2.178 -1.406 -0.025
C11 3.328 -2.299 0.038
H12 -1.672 4.165 -1.079
H13 -2.843 0.042 -1.308
H14 -1.570 0.100 -2.212
H15 -1.213 -1.246 -0.210
H16 -0.002 1.007 2.372
H17 0.575 1.272 -0.240
H18 4.148 -1.934 -0.578
H19 2.954 -3.371 -0.368
H20 3.620 -2.462 1.130

Forces:
C1 -0.813 -2.643 -1.842
C2 0.955 1.245 1.304
C3 9.248 4.866 0.248
C4 0.135 0.414 -1.053
C5 -4.509 1.543 2.309
O6 4.150 -0.800 -2.606
N7 -2.561 -1.393 -0.283
C8 2.518 -0.358 -2.188
C9 -1.520 0.723 0.248
C10 0.749 -0.121 0.511
C11 -1.040 -2.802 0.202
H12 -0.025 -0.178 0.519
H13 -9.556 -3.861 -0.092
H14 0.322 0.453 0.576
H15 0.058 -0.612 -0.043
H16 1.821 1.375 2.822
H17 -0.957 -0.310 -0.084
H18 0.043 -0.198 0.211
H19 1.153 2.338 0.833
H20 -0.174 0.319 -1.594

C=Cc1cccc(Br)c1

Energy above the relaxed shape: 0.650 eV

Positions:
C1 -1.967 -1.478 1.529
C2 -1.761 -0.607 0.527
C3 -0.505 -0.120 -0.024
C4 -0.523 0.810 -1.032
C5 0.612 1.314 -1.500
C6 1.845 1.046 -0.958
C7 1.876 0.215 0.100
Br8 3.582 -0.269 0.862
C9 0.764 -0.430 0.629
H10 -2.930 -1.877 1.755
H11 -1.081 -1.857 2.106
H12 -2.589 -0.360 -0.078
H13 -1.467 0.995 -1.540
H14 0.587 2.014 -2.412
H15 2.720 1.472 -1.284
H16 0.752 -1.037 1.462

Forces:
C1 2.060 0.009 0.221
C2 0.045 -1.247 0.053
C3 1.833 -0.503 2.902
C4 -2.537 -1.287 -0.259
C5 1.891 3.152 -3.537
C6 -1.199 0.019 0.025
C7 0.602 -2.313 2.262
Br8 -0.347 0.266 -0.139
C9 -1.980 2.255 -3.084
H10 -0.399 -0.013 0.157
H11 -1.166 0.338 -0.438
H12 -1.061 0.489 -0.434
H13 0.163 0.212 0.207
H14 -0.017 -1.095 1.537
H15 1.709 0.930 -0.947
H16 0.402 -1.211 1.474